**Electron affinities of radicals, calculated (gas phase, 298.15 K, machine-learned potential, ±0.02 eV)**

{"radical": "N#C[CH]C1CCC(Cl)C1=O", "anion": "N#C[CH-]C1CCC(Cl)C1=O", "electron_affinity_ev": 2.185}
{"radical": "N#CC[C]1CCC(Cl)C1=O", "anion": "N#CC[C-]1CCC(Cl)C1=O", "electron_affinity_ev": 2.549}
{"radical": "N#CCC1CC[C](Cl)C1=O", "anion": "N#CCC1CC[C-](Cl)C1=O", "electron_affinity_ev": 2.450}
{"radical": "CC([O])(O)CCCO", "anion": "CC([O-])(O)CCCO", "electron_affinity_ev": 3.139}
{"radical": "N#C[CH]NS(=O)(=O)c1cccc(C(F)(F)F)c1", "anion": "N#C[CH-]NS(=O)(=O)c1cccc(C(F)(F)F)c1", "electron_affinity_ev": 2.308}
{"radical": "N#CC[N]S(=O)(=O)c1cccc(C(F)(F)F)c1", "anion": "N#CC[N-]S(=O)(=O)c1cccc(C(F)(F)F)c1", "electron_affinity_ev": 3.991}
{"radical": "CCC1=C[N]C(C(C)C)=N1", "anion": "CCc1c[n-]c(C(C)C)n1", "electron_affinity_ev": 2.390}
{"radical": "C[Si](C)(C)C1CCC2C1CN2C([O])=O", "anion": "C[Si](C)(C)C1CCC2C1CN2C(=O)[O-]", "electron_affinity_ev": 3.399}